Distorted molecules, calculated positions (Å) and forces (kcal/mol/Å, ±0.2). Atoms in the order of the SMILES, hydrogens last

## CS/C=C/C=C\C=C\CF

Energy above the relaxed shape: 151.6 kcal/mol

21
positions, forces
C 1.318 0.981 4.596 95.8 -13.6 40.7
S 1.270 1.618 2.950 -8.1 -8.4 -8.8
C 0.569 0.182 2.201 4.6 -39.8 86.5
C 0.146 0.128 0.962 -16.6 -62.5 38.9
C -0.456 -1.165 0.630 30.9 292.3 -324.6
C -0.575 -1.114 -0.861 -54.3 -158.7 71.8
C -0.462 -0.140 -1.907 -131.2 -430.4 -137.3
C -0.973 -0.459 -3.135 34.8 -20.6 -10.2
C -0.858 0.414 -4.332 27.6 113.7 80.2
F -0.194 0.033 -5.430 19.1 -22.6 -6.3
H 0.372 0.594 4.936 -2.8 -1.9 3.5
H 2.211 0.157 4.612 -56.7 34.6 2.9
H 1.770 1.768 5.324 -28.0 -25.2 -30.6
H 0.373 -0.879 2.862 17.8 78.9 -31.4
H 0.360 0.906 0.302 -4.2 22.0 -27.2
H -0.459 -1.883 1.169 -10.0 -207.8 150.0
H -1.003 -2.230 -1.263 28.6 70.7 18.0
H -0.296 0.615 -1.623 110.3 435.6 132.5
H -1.302 -1.479 -3.342 0.5 3.3 8.1
H -1.793 0.786 -4.649 -29.2 4.7 -9.3
H -0.308 1.490 -3.779 -29.0 -64.4 -47.5

## C=C(C)/C=C/C(=O)CC(=O)O

Energy above the relaxed shape: 10.5 kcal/mol

21
positions, forces
C -0.097 0.615 3.182 -0.1 -0.5 -0.6
C 0.373 1.006 1.987 0.3 0.7 0.5
C 1.243 2.217 1.828 -0.8 -0.3 -0.3
C 0.024 0.227 0.807 0.1 0.2 -0.3
C 0.427 0.514 -0.444 -0.7 -0.9 0.1
C 0.070 -0.276 -1.628 0.0 -0.3 0.4
O 0.490 0.072 -2.725 0.0 -0.5 -2.6
C -0.806 -1.499 -1.459 -4.6 -8.6 -2.2
C -1.169 -2.335 -2.685 -71.7 -103.7 6.9
O -1.923 -3.409 -2.541 87.4 124.6 -17.0
O -0.708 -1.941 -3.867 -10.5 -12.6 11.9
H 0.136 1.160 4.085 0.0 0.1 0.1
H -0.724 -0.262 3.274 0.1 0.1 0.1
H 1.415 2.694 2.789 0.0 0.1 0.2
H 0.778 2.945 1.161 0.1 -0.1 0.2
H 2.207 1.951 1.397 0.5 -0.1 -0.2
H -0.605 -0.637 0.984 -0.1 -0.1 0.0
H 1.055 1.369 -0.655 0.0 -0.1 -0.1
H -1.747 -1.200 -0.997 -0.7 0.0 0.6
H -0.334 -2.180 -0.750 -0.2 0.0 0.4
H -0.174 -1.129 -3.731 1.0 2.0 2.0

## C=C[C@H](CC)O/C=C/F

Energy above the relaxed shape: 215.2 kcal/mol

20
positions, forces
C 0.219 -1.208 2.328 71.9 103.4 -499.0
C -0.087 -0.176 1.334 -124.6 -56.9 537.8
C 0.251 0.062 0.179 22.1 261.7 -225.7
C 1.316 1.240 -0.077 60.7 -89.8 18.3
C 1.714 1.374 -1.729 152.7 32.7 227.9
O -0.918 0.798 -0.430 -35.2 -83.2 -56.1
C -1.919 -0.161 -0.976 30.6 -21.1 88.6
C -2.068 -1.505 -0.471 -59.5 160.2 -102.3
F -3.232 -2.024 -0.908 3.7 -20.9 5.2
H 0.117 -1.445 3.143 -66.0 -65.5 357.1
H 0.735 -2.009 1.752 1.6 0.8 15.3
H -0.742 0.632 2.147 41.1 -32.0 -75.8
H 0.541 -0.724 -0.235 52.8 -152.8 -111.4
H 2.276 0.809 0.601 -50.0 37.7 -43.3
H 0.861 2.079 0.393 2.0 21.6 2.5
H 2.481 2.101 -1.542 24.9 -9.0 -27.6
H 1.769 0.443 -1.921 36.3 -140.0 -53.3
H 0.956 1.773 -1.976 -225.8 119.8 -100.1
H -2.755 0.416 -1.397 12.1 -17.0 -0.9
H -1.455 -2.080 0.065 48.6 -49.9 42.8

## C=C[C@H](NC(C)=O)OC(=O)CS

Energy above the relaxed shape: 21.7 kcal/mol

23
positions, forces
C -2.435 0.053 -1.581 -0.2 -0.2 0.2
C -2.100 -0.202 -0.320 0.2 0.4 -0.8
C -0.957 0.448 0.400 1.7 -1.9 0.6
N 0.025 1.009 -0.455 -10.6 -10.7 13.4
C 0.609 2.219 -0.176 -41.4 -21.3 -4.1
C 1.533 2.544 -1.248 111.8 82.3 91.5
O 0.248 2.920 0.748 10.2 1.6 -4.1
O -0.384 -0.494 1.359 -0.2 -1.0 0.6
C 0.266 -1.546 0.847 -0.4 0.5 0.3
O 0.443 -1.733 -0.331 0.1 -0.2 -0.2
C 0.700 -2.484 1.946 0.3 -0.1 -0.1
S 2.180 -3.428 1.532 0.1 0.0 0.1
H -3.299 -0.416 -2.028 0.1 0.0 0.0
H -1.861 0.736 -2.190 0.0 0.0 0.0
H -2.694 -0.876 0.284 -0.2 -0.2 0.3
H -1.307 1.249 1.047 -0.1 0.1 0.2
H 0.437 0.397 -1.138 -1.0 0.3 -0.4
H 1.286 3.388 -1.807 -19.7 22.3 -28.1
H 2.080 1.808 -1.724 6.1 -39.6 -28.1
H 2.500 3.093 -0.568 -56.5 -32.3 -41.2
H -0.138 -3.148 2.158 -0.2 -0.1 0.0
H 0.910 -1.917 2.848 0.0 0.2 0.2
H 1.797 -3.711 0.282 0.0 0.0 -0.1